Computed deprotonation enthalpies (isolated molecules, 298.15 K, ±2 kJ/mol):

O=[N+]([O-])CCCCBr

ion formed: atom | deprotonation enthalpy (kJ/mol)
O=[N+]([O-])[CH-]CCCBr: C | 1465.1

O=[N+]([O-])CCCCC1CC1

O=[N+]([O-])[CH-]CCCC1CC1: C | 1485.8

O=[N+]([O-])CCCCCc1ccccc1

O=[N+]([O-])[CH-]CCCCc1ccccc1: C | 1482.5